Reaction energies, computed (isolated molecules, 298.15 K, ±2 to 5 kJ/mol)

| reaction | heat of reaction (kJ/mol) |
| --- | --- |
| O=[N+]([O-])C(O)c1ncccn1 + methane, C = Cc1ncccn1 + O=[N+]([O-])CO | 16 |
| O=[N+]([O-])C(O)c1ncccn1 + chlorine, ClCl = O=[N+]([O-])C(O)c1nccc(Cl)n1 + hydrogen chloride, Cl | -124 |
| O=[N+]([O-])C(O)c1ncccn1 + nitric acid, O[N+](=O)[O-] = O=[N+]([O-])c1ccnc(C(O)[N+](=O)[O-])n1 + water, O | -102 |
| O=[N+]([O-])C(O)c1ncccn1 + 3 hydrogen, [H][H] = NC(O)c1ncccn1 + 2 water, O | -455 |
| O=[N+]([O-])C(O)c1nncc(NO)c1CO + 3 hydrogen, [H][H] = NC(O)c1nncc(NO)c1CO + 2 water, O | -449 |
| O=[N+]([O-])C(O)c1nncc(NO)c1CO + chlorine, ClCl = O=[N+]([O-])C(O)c1nnc(Cl)c(NO)c1CO + hydrogen chloride, Cl | -88 |
| O=[N+]([O-])C(O)c1nncc(NO)c1CO = O=C(c1nncc(NO)c1CO)[N+](=O)[O-] + hydrogen, [H][H] | 123 |
| O=[N+]([O-])C(O)c1nncc(NO)c1CO + methane, C = methanol, CO + Cc1c(NO)cnnc1C(O)[N+](=O)[O-] | 34 |
| O=[N+]([O-])C1(CCNc2noc3c2SCCC3)CCCOC1 + methane, C = CCC1([N+](=O)[O-])CCCOC1 + CNc1noc2c1SCCC2 | 20 |
| O=[N+]([O-])C1(CCNc2noc3c2SCCC3)CCCOC1 + 3 hydrogen, [H][H] = NC1(CCNc2noc3c2SCCC3)CCCOC1 + 2 water, O | -432 |
| O=[N+]([O-])C1(CCNc2noc3c2SCCC3)CCCOC1 + methane, C = CC1([N+](=O)[O-])CCCOC1 + CCNc1noc2c1SCCC2 | 12 |
| O=[N+]([O-])C1(CCNc2noc3c2SCCC3)CCCOC1 + chlorine, ClCl = O=[N+]([O-])C1(CC(Cl)Nc2noc3c2SCCC3)CCCOC1 + hydrogen chloride, Cl | -126 |
| O=[N+]([O-])C1(F)CCNS1 + 3 hydrogen, [H][H] = NC1(F)CCNS1 + 2 water, O | -476 |
| O=[N+]([O-])C1(F)CCNS1 + chlorine, ClCl = O=[N+]([O-])C1(F)SNCC1Cl + hydrogen chloride, Cl | -103 |
| O=[N+]([O-])C1(F)CCNS1 + chlorine, ClCl = O=[N+]([O-])C1(F)CC(Cl)NS1 + hydrogen chloride, Cl | -118 |
| O=[N+]([O-])C1(OCc2ncno2)CCCC1 + 3 hydrogen, [H][H] = NC1(OCc2ncno2)CCCC1 + 2 water, O | -450 |
| O=[N+]([O-])C1(OCc2ncno2)CCCC1 + methane, C = COC1([N+](=O)[O-])CCCC1 + Cc1ncno1 | 0 |
| O=[N+]([O-])C1(OCc2ncno2)CCCC1 + chlorine, ClCl = O=[N+]([O-])C1(OC(Cl)c2ncno2)CCCC1 + hydrogen chloride, Cl | -111 |
| O=[N+]([O-])C1(OCc2ncno2)CCCC1 + chlorine, ClCl = O=[N+]([O-])C1(OCc2nc(Cl)no2)CCCC1 + hydrogen chloride, Cl | -106 |
| O=[N+]([O-])C1(S)CNCS1 + hydrogen peroxide, OO = O=[N+]([O-])C1(S)CNCS1=O + water, O | -208 |
| O=[N+]([O-])C1(S)CNCS1 + 3 hydrogen, [H][H] = NC1(S)CNCS1 + 2 water, O | -457 |
| O=[N+]([O-])C1(S)CNCS1 + chlorine, ClCl = O=[N+]([O-])C1(S)CNC(Cl)S1 + hydrogen chloride, Cl | -113 |
| O=[N+]([O-])C1(S)CNCS1 + chlorine, ClCl = O=[N+]([O-])C1(S)SCNC1Cl + hydrogen chloride, Cl | -112 |
| O=[N+]([O-])C12Cc3nnncc3CC1NCS2 + 3 hydrogen, [H][H] = NC12Cc3nnncc3CC1NCS2 + 2 water, O | -446 |
| O=[N+]([O-])C12Cc3nnncc3CC1NCS2 + chlorine, ClCl = O=[N+]([O-])C12Cc3nnnc(Cl)c3CC1NCS2 + hydrogen chloride, Cl | -125 |
| O=[N+]([O-])C12Cc3nnncc3CC1NCS2 + hydrogen peroxide, OO = O=[N+]([O-])C12Cc3nnncc3CC1NCS2=O + water, O | -205 |
| O=[N+]([O-])C12Cc3nnncc3CC1NCS2 + chlorine, ClCl = O=[N+]([O-])C12SCNC1Cc1cnnnc1C2Cl + hydrogen chloride, Cl | -99 |